Molecules relaxed and distorted, calculated positions (Å). Atoms in the order of the SMILES, hydrogens last

C=CCCON=O:

Relaxed:
atom x y z
C1 -2.011 1.238 0.737
C2 -1.382 0.064 0.741
C3 -0.410 -0.374 -0.309
C4 0.987 -0.510 0.271
O5 1.894 -1.067 -0.690
N6 2.517 -0.016 -1.403
O7 3.237 -0.435 -2.228
H8 -2.694 1.513 1.527
H9 -1.862 1.951 -0.064
H10 -1.555 -0.626 1.560
H11 -0.389 0.347 -1.129
H12 -0.704 -1.340 -0.723
H13 1.371 0.455 0.600
H14 1.001 -1.199 1.112

253.7 kJ/mol higher:
atom x y z
C1 -1.988 1.349 0.722
C2 -1.390 0.021 0.803
C3 -0.453 -0.374 -0.317
C4 1.002 -0.432 0.352
O5 2.022 -1.000 -0.683
N6 2.498 0.057 -1.351
O7 3.231 -0.480 -2.274
H8 -2.603 1.465 1.378
H9 -1.976 2.047 -0.093
H10 -1.564 -0.642 1.598
H11 -0.313 0.388 -1.172
H12 -0.694 -1.416 -0.713
H13 1.331 0.454 0.608
H14 0.978 -1.302 1.141

Cc1ccc(-c2cccc(-c3cccs3)c2)cc1:

Relaxed:
atom x y z
C1 5.513 -0.983 0.684
C2 4.122 -0.556 0.312
C3 3.173 -0.276 1.295
C4 1.877 0.091 0.959
C5 1.485 0.192 -0.379
C6 0.102 0.571 -0.736
C7 -0.162 1.377 -1.846
C8 -1.469 1.718 -2.173
C9 -2.529 1.272 -1.396
C10 -2.290 0.459 -0.284
C11 -3.410 -0.028 0.526
C12 -4.697 -0.291 0.128
C13 -5.524 -0.750 1.185
C14 -4.857 -0.829 2.374
S15 -3.224 -0.344 2.211
C16 -0.973 0.117 0.030
C17 2.435 -0.081 -1.364
C18 3.731 -0.449 -1.022
H19 5.541 -2.047 0.922
H20 5.867 -0.442 1.560
H21 6.211 -0.806 -0.133
H22 3.456 -0.337 2.339
H23 1.169 0.325 1.742
H24 0.659 1.754 -2.440
H25 -1.660 2.355 -3.025
H26 -3.541 1.568 -1.635
H27 -5.025 -0.183 -0.894
H28 -6.563 -1.015 1.069
H29 -5.235 -1.142 3.331
H30 -0.784 -0.547 0.864
H31 2.153 -0.029 -2.407
H32 4.448 -0.663 -1.804

52.4 kJ/mol higher:
atom x y z
C1 5.513 -0.983 0.684
C2 4.160 -0.566 0.445
C3 3.173 -0.276 1.295
C4 1.877 0.091 0.959
C5 1.485 0.192 -0.379
C6 0.102 0.571 -0.736
C7 -0.162 1.377 -1.846
C8 -1.469 1.718 -2.173
C9 -2.529 1.272 -1.396
C10 -2.290 0.459 -0.284
C11 -3.410 -0.028 0.526
C12 -4.697 -0.291 0.128
C13 -5.524 -0.750 1.185
C14 -4.857 -0.829 2.374
S15 -3.224 -0.344 2.211
C16 -0.973 0.117 0.030
C17 2.435 -0.081 -1.364
C18 3.731 -0.449 -1.022
H19 5.541 -2.047 0.922
H20 5.867 -0.442 1.560
H21 6.211 -0.806 -0.133
H22 3.456 -0.337 2.339
H23 1.169 0.325 1.742
H24 0.659 1.754 -2.440
H25 -1.660 2.355 -3.025
H26 -3.541 1.568 -1.635
H27 -5.025 -0.183 -0.894
H28 -6.563 -1.015 1.069
H29 -5.235 -1.142 3.331
H30 -0.784 -0.547 0.864
H31 2.153 -0.029 -2.407
H32 4.448 -0.663 -1.804

C=C/C=C\C=C/SC:

Relaxed:
atom x y z
C1 3.194 -0.140 2.673
C2 2.156 0.113 1.864
C3 1.474 -0.923 1.114
C4 0.431 -0.745 0.274
C5 -0.175 0.521 -0.069
C6 -1.293 0.652 -0.810
S7 -2.262 -0.681 -1.387
C8 -3.122 0.150 -2.734
H9 3.573 -1.146 2.797
H10 3.683 0.649 3.226
H11 1.803 1.132 1.770
H12 1.844 -1.932 1.259
H13 0.010 -1.623 -0.203
H14 0.289 1.433 0.281
H15 -1.679 1.636 -1.042
H16 -3.857 -0.551 -3.120
H17 -3.636 1.035 -2.367
H18 -2.431 0.420 -3.528

62.4 kJ/mol higher:
atom x y z
C1 3.194 -0.140 2.673
C2 2.156 0.113 1.864
C3 1.474 -0.923 1.114
C4 0.431 -0.745 0.274
C5 -0.119 0.630 -0.027
C6 -1.293 0.652 -0.810
S7 -2.262 -0.681 -1.387
C8 -3.122 0.150 -2.734
H9 3.573 -1.146 2.797
H10 3.683 0.649 3.226
H11 1.803 1.132 1.770
H12 1.844 -1.932 1.259
H13 0.010 -1.623 -0.203
H14 0.289 1.433 0.281
H15 -1.679 1.636 -1.042
H16 -3.857 -0.551 -3.120
H17 -3.636 1.035 -2.367
H18 -2.431 0.420 -3.528

COOc1ccc(O)cc1:

569.7 kJ/mol higher:
atom x y z
C1 2.072 -1.888 -1.258
O2 0.911 -2.306 -1.233
O3 0.008 -1.104 -1.894
C4 -0.295 -0.272 -0.669
C5 -0.527 1.122 -1.051
C6 -0.807 1.862 -0.039
C7 -1.241 1.429 1.196
O8 -1.526 2.384 2.339
C9 -0.793 -0.020 1.595
C10 -0.328 -0.707 0.590
H11 2.501 -1.030 -0.775
H12 2.509 -1.606 -2.335
H13 2.873 -2.822 -0.842
H14 -0.506 1.504 -1.946
H15 -1.157 3.156 -0.140
H16 -1.453 1.955 3.128
H17 -0.953 -0.284 2.699
H18 -0.348 -1.623 0.995

Relaxed:
atom x y z
C1 2.127 -1.889 -1.339
O2 0.752 -2.225 -1.258
O3 0.040 -1.063 -1.740
C4 -0.310 -0.254 -0.676
C5 -0.556 1.078 -0.996
C6 -0.979 1.957 -0.011
C7 -1.132 1.508 1.297
O8 -1.538 2.423 2.230
C9 -0.872 0.182 1.610
C10 -0.467 -0.712 0.621
H11 2.358 -1.046 -0.687
H12 2.405 -1.661 -2.367
H13 2.649 -2.778 -0.995
H14 -0.420 1.412 -2.014
H15 -1.180 2.992 -0.241
H16 -1.607 1.988 3.082
H17 -0.993 -0.169 2.628
H18 -0.276 -1.746 0.856

C=C(C)C(=C)/C=C\B(O)O:

852.2 kJ/mol higher:
atom x y z
C1 -0.641 -0.892 -2.043
C2 0.430 -0.272 -1.502
C3 1.797 -1.130 -1.824
C4 0.383 0.457 -0.176
C5 1.584 0.694 0.320
C6 -0.766 1.229 -0.195
C7 -1.555 1.142 0.901
B8 -1.309 0.147 2.400
O9 -0.252 -0.903 2.640
O10 -2.587 0.454 3.197
H11 -0.626 -1.359 -2.895
H12 -1.567 -0.187 -1.887
H13 2.760 -0.282 -2.165
H14 2.332 -1.665 -1.085
H15 1.748 -1.908 -2.922
H16 1.506 1.583 1.216
H17 2.453 0.217 0.321
H18 -1.009 1.945 -0.684
H19 -2.498 1.933 1.019
H20 0.299 -0.451 1.616
H21 -2.249 -0.058 3.977

Relaxed:
atom x y z
C1 -0.661 -0.781 -2.126
C2 0.476 -0.476 -1.484
C3 1.786 -1.081 -1.898
C4 0.464 0.460 -0.343
C5 1.560 0.688 0.404
C6 -0.783 1.219 -0.082
C7 -1.530 1.180 1.033
B8 -1.365 0.252 2.283
O9 -0.375 -0.666 2.471
O10 -2.324 0.365 3.246
H11 -0.656 -1.462 -2.965
H12 -1.612 -0.369 -1.821
H13 2.515 -0.310 -2.144
H14 2.212 -1.687 -1.096
H15 1.650 -1.720 -2.767
H16 1.533 1.408 1.210
H17 2.496 0.184 0.212
H18 -1.095 1.858 -0.903
H19 -2.397 1.833 1.045
H20 0.270 -0.652 1.758
H21 -2.163 -0.242 3.971

C#CC[C@@H]1CCC=C1C1CCC1:

Relaxed:
atom x y z
C1 3.270 1.389 2.803
C2 2.248 1.362 2.165
C3 1.027 1.295 1.365
C4 1.092 0.199 0.286
C5 2.113 0.519 -0.819
C6 1.301 1.197 -1.937
C7 -0.095 0.694 -1.681
C8 -0.216 0.132 -0.475
C9 -1.432 -0.469 0.131
C10 -2.692 -0.711 -0.728
C11 -2.911 -2.029 0.048
C12 -1.421 -1.989 0.450
H13 4.165 1.421 3.374
H14 0.856 2.259 0.881
H15 0.178 1.116 2.026
H16 1.320 -0.747 0.783
H17 2.940 1.126 -0.453
H18 2.530 -0.413 -1.198
H19 1.338 2.288 -1.866
H20 1.669 0.936 -2.928
H21 -0.906 0.814 -2.386
H22 -1.712 0.075 1.039
H23 -3.479 0.039 -0.704
H24 -2.414 -0.910 -1.763
H25 -3.261 -2.893 -0.510
H26 -3.557 -1.877 0.912
H27 -1.149 -2.300 1.456
H28 -0.801 -2.520 -0.273

350.2 kJ/mol higher:
atom x y z
C1 3.181 1.450 2.837
C2 2.176 1.389 2.115
C3 1.048 1.253 1.505
C4 1.055 0.142 0.266
C5 2.079 0.536 -0.880
C6 1.410 1.221 -2.018
C7 -0.090 0.750 -1.801
C8 -0.161 0.055 -0.438
C9 -1.377 -0.551 -0.047
C10 -2.667 -0.687 -0.757
C11 -2.951 -1.986 0.020
C12 -1.410 -2.063 0.480
H13 4.099 1.527 3.432
H14 0.737 2.343 0.894
H15 0.170 1.067 2.130
H16 1.272 -0.748 0.708
H17 2.882 1.110 -0.487
H18 2.449 -0.460 -1.179
H19 1.421 2.247 -1.900
H20 1.723 0.907 -3.035
H21 -0.952 0.938 -2.466
H22 -1.743 0.032 1.003
H23 -3.414 0.166 -0.773
H24 -2.439 -0.955 -1.756
H25 -3.203 -2.885 -0.440
H26 -3.628 -1.830 0.877
H27 -1.052 -2.242 1.484
H28 -0.737 -2.545 -0.230

NC[C@@H]1NC(=O)[C@H]1Cl:

16.2 kJ/mol higher:
atom x y z
N1 -0.151 1.468 1.149
C2 0.997 0.913 0.448
C3 0.584 -0.288 -0.374
N4 -0.526 -0.047 -1.310
C5 -1.312 -1.076 -0.852
O6 -2.334 -1.565 -1.238
C7 -0.330 -1.332 0.310
Cl8 0.298 -2.975 0.396
H9 -0.806 1.870 0.493
H10 0.112 2.147 1.728
H11 1.508 1.626 -0.210
H12 1.727 0.580 1.187
H13 1.448 -0.754 -0.848
H14 -0.540 0.403 -2.212
H15 -0.697 -1.029 1.283

Relaxed:
atom x y z
N1 -0.151 1.468 1.149
C2 0.997 0.913 0.448
C3 0.584 -0.288 -0.374
N4 -0.526 -0.047 -1.310
C5 -1.312 -1.076 -0.852
O6 -2.334 -1.565 -1.238
C7 -0.330 -1.332 0.310
Cl8 0.298 -2.975 0.396
H9 -0.806 1.870 0.493
H10 0.135 2.205 1.779
H11 1.508 1.626 -0.210
H12 1.727 0.580 1.187
H13 1.448 -0.754 -0.848
H14 -0.540 0.403 -2.212
H15 -0.697 -1.029 1.283